Computed conformers (gas phase, atoms numbered as in the SMILES, hydrogens last, from a machine-learned potential, ±0.1 kcal/mol)

C[C@H]1CC[C@H](C(F)(F)F)OC1:

conformer	shape	energy above the lowest (kcal/mol)
1	C4-C5-C6-F7 61°; C1 on C2 equatorial; C6 on C5 equatorial	0.00
2	C4-C5-C6-F7 -63°	4.62
3	C4-C5-C6-F7 64°	5.58

C[C@H]1CC[C@@H](C(F)(F)F)OC1:

conformer	shape	energy above the lowest (kcal/mol)
1	C4-C5-C6-F7 -180°; C1 on C2 axial; C6 on C5 equatorial	0.00
2	C4-C5-C6-F7 62°	3.51
3	C4-C5-C6-F7 -57°	4.25
4	C4-C5-C6-F7 -64°	4.35

C[C@H]1CC[C@H](C(F)F)[C@]2(C#Cc3ccsn3)CSC[C@H]2S1:

conformer	shape	energy above the lowest (kcal/mol)
1	C4-C5-C6-F7 -54°	0.00
2	C4-C5-C6-F7 -53°	0.12
3	C4-C5-C6-F7 64°	0.51
4	C4-C5-C6-F7 -179°	2.23
5	C4-C5-C6-F7 63°	2.64

C[C@H]1CC[C@H](C(F)F)[C@]2(C#Cc3ccsn3)CSC[C@@H]2S1:

conformer	shape	energy above the lowest (kcal/mol)
1	C4-C5-C6-F7 -52°	0.00
2	C4-C5-C6-F7 -53°	0.33
3	C4-C5-C6-F7 65°	1.48
4	C4-C5-C6-F7 178°	2.02
5	C4-C5-C6-F7 61°	2.35

C[C@H]1CC[C@H](C(F)F)[C@@]2(C#Cc3ccsn3)CSC[C@H]2S1:

conformer	shape	energy above the lowest (kcal/mol)
1	C4-C5-C6-F7 179°	0.00
2	C4-C5-C6-F7 69°	1.72
3	C4-C5-C6-F7 -58°	2.79
4	C4-C5-C6-F7 45°	4.06
5	C4-C5-C6-F7 -52°	5.55

C[C@H]1CC[C@H](C(F)F)N[C@H](Sc2nc(C(F)(F)F)no2)C[C@H]1NO:

conformer	shape	energy above the lowest (kcal/mol)
1	C4-C5-C6-F7 -62°; N9-C10-S11-C12 169°; C10-S11-C12-N13 167°; N13-C14-C15-F16 177°; C21-C22-N23-O24 -74°	0.00
2	C4-C5-C6-F7 65°; N9-C10-S11-C12 -58°; C10-S11-C12-N13 8°; N13-C14-C15-F16 177°; C21-C22-N23-O24 -67°; hydrogen bond N9-H···N13 2.24 Å	2.24
3	C4-C5-C6-F7 63°; N9-C10-S11-C12 72°; C10-S11-C12-N13 -5°; N13-C14-C15-F16 -60°; C21-C22-N23-O24 -52°; hydrogen bond N9-H···N13 2.26 Å	2.91
4	C4-C5-C6-F7 61°; N9-C10-S11-C12 66°; C10-S11-C12-N13 -159°; N13-C14-C15-F16 -60°; C21-C22-N23-O24 -75°	3.26
5	C4-C5-C6-F7 62°; N9-C10-S11-C12 156°; C10-S11-C12-N13 -12°; N13-C14-C15-F16 55°; C21-C22-N23-O24 -63°	3.76